**Calculated conformers (isolated molecules, atoms numbered as in the SMILES, hydrogens last, ±0.1 kcal/mol)**

**NCC(=O)OCC(=O)O**

conformer: shape, ΔE (kcal/mol)
- 1: H10-N1-C2-C3 -54°; N1-C2-C3-O4 3°; C2-C3-O5-C6 176°; C3-O5-C6-C7 -73°; O5-C6-C7-O8 -6°, 0.00
- 2: H10-N1-C2-C3 -59°; N1-C2-C3-O4 149°; C2-C3-O5-C6 176°; C3-O5-C6-C7 -74°; O5-C6-C7-O8 -4°, 1.49
- 3: H10-N1-C2-C3 -33°; N1-C2-C3-O4 15°; C2-C3-O5-C6 179°; C3-O5-C6-C7 -75°; O5-C6-C7-O8 -4°, 1.86
- 4: H10-N1-C2-C3 59°; N1-C2-C3-O4 0°; C2-C3-O5-C6 -180°; C3-O5-C6-C7 -179°; O5-C6-C7-O8 1°, 2.09
- 5: H10-N1-C2-C3 -39°; N1-C2-C3-O4 21°; C2-C3-O5-C6 -175°; C3-O5-C6-C7 71°; O5-C6-C7-O8 -170°, 2.18

**NCC(=O)OCCCl**

- 1: H9-N1-C2-C3 57°; N1-C2-C3-O4 0°; C2-C3-O5-C6 180°; C3-O5-C6-C7 78°; O5-C6-C7-Cl8 64°, 0.00
- 2: H9-N1-C2-C3 60°; N1-C2-C3-O4 1°; C2-C3-O5-C6 180°; C3-O5-C6-C7 -177°; O5-C6-C7-Cl8 68°, 0.36
- 3: H9-N1-C2-C3 -39°; N1-C2-C3-O4 22°; C2-C3-O5-C6 -175°; C3-O5-C6-C7 -81°; O5-C6-C7-Cl8 -175°, 1.10
- 4: H9-N1-C2-C3 39°; N1-C2-C3-O4 -20°; C2-C3-O5-C6 178°; C3-O5-C6-C7 80°; O5-C6-C7-Cl8 63°, 1.25
- 5: H9-N1-C2-C3 61°; N1-C2-C3-O4 -157°; C2-C3-O5-C6 180°; C3-O5-C6-C7 78°; O5-C6-C7-Cl8 61°, 1.34

**NCC(=O)OCCO**

- 1: H9-N1-C2-C3 57°; N1-C2-C3-O4 2°; C2-C3-O5-C6 -175°; C3-O5-C6-C7 -74°; O5-C6-C7-O8 91°; hydrogen bond O8-H···O4 1.92 Å, 0.00
- 2: H9-N1-C2-C3 58°; N1-C2-C3-O4 0°; C2-C3-O5-C6 180°; C3-O5-C6-C7 179°; O5-C6-C7-O8 63°, 0.22
- 3: H9-N1-C2-C3 58°; N1-C2-C3-O4 2°; C2-C3-O5-C6 -179°; C3-O5-C6-C7 -88°; O5-C6-C7-O8 -63°, 0.66
- 4: H9-N1-C2-C3 157°; N1-C2-C3-O4 -22°; C2-C3-O5-C6 -178°; C3-O5-C6-C7 -73°; O5-C6-C7-O8 93°; hydrogen bond O8-H···O4 1.93 Å, 1.30
- 5: H9-N1-C2-C3 157°; N1-C2-C3-O4 -22°; C2-C3-O5-C6 175°; C3-O5-C6-C7 178°; O5-C6-C7-O8 63°, 1.38